Calculated isomers of C11H12O2 (gas phase, 298.15 K, machine-learned potential, ±1 kJ/mol)

isomer: relative enthalpy (kJ/mol)
C[C@H]1C[C@@H](c2ccccc2)OC1=O: 0.0
C[C@H]1C[C@H](c2ccccc2)OC1=O: 0.4